Bond dissociation enthalpies (computed, isolated molecules, 298.15 K, some bonds left out, machine-learned potential, ±0.02 eV):

CC(=O)Oc1ncccc1N:

| bond | radicals formed | bond dissociation enthalpy (eV) |
| --- | --- | --- |
| C-O | acetyl radical (C[C]=O) + Nc1cccnc1[O] | 2.994 |
| N-H | CC(=O)Oc1ncccc1[NH] + hydrogen atom ([H]) | 3.984 |
| C-C | methyl radical ([CH3]) + Nc1cccnc1O[C]=O | 4.007 |
| C-O | CC([O])=O + Nc1[c]nccc1 | 4.263 |
| C-H | [CH2]C(=O)Oc1ncccc1N + hydrogen atom ([H]) | 4.276 |
| C-N | CC(=O)Oc1[c]cccn1 + amino radical ([NH2]) | 4.596 |
| C-H | CC(=O)Oc1n[c]ccc1N + hydrogen atom ([H]) | 4.740 |
| C-H | CC(=O)Oc1ncc[c]c1N + hydrogen atom ([H]) | 4.902 |
| C-H | CC(=O)Oc1nc[c]cc1N + hydrogen atom ([H]) | 4.935 |

C=Cc1cnccc1NC(C)=O:

| bond | radicals formed | bond dissociation enthalpy (eV) |
| --- | --- | --- |
| C-N | C=Cc1cnccc1[NH] + acetyl radical (C[C]=O) | 3.651 |
| C-C | C=Cc1cnccc1N[C]=O + methyl radical ([CH3]) | 3.834 |
| C-H | [CH2]C(=O)Nc1ccncc1C=C + hydrogen atom ([H]) | 4.244 |
| N-H | C=Cc1cnccc1[N]C(C)=O + hydrogen atom ([H]) | 4.286 |
| C-H | C=[C]c1cnccc1NC(C)=O + hydrogen atom ([H]) | 4.343 |
| C-H | C=Cc1[c]nccc1NC(C)=O + hydrogen atom ([H]) | 4.642 |
| C-H | [CH]=Cc1cnccc1NC(C)=O + hydrogen atom ([H]) | 4.673 |
| C-H | C=Cc1cn[c]cc1NC(C)=O + hydrogen atom ([H]) | 4.681 |
| C-N | C=Cc1[c]ccnc1 + CC([NH])=O | 4.706 |
| C-H | C=Cc1cnc[c]c1NC(C)=O + hydrogen atom ([H]) | 4.923 |
| C-C | vinyl radical ([CH]=C) + CC(=O)Nc1[c]cncc1 | 5.000 |

NC(=O)CSCCl:

| bond | radicals formed | bond dissociation enthalpy (eV) |
| --- | --- | --- |
| C-S | NC(=O)C[S] + [CH2]Cl | 3.068 |
| C-S | [CH2]C(N)=O + [S]CCl | 3.101 |
| C-Cl | [CH2]SCC(N)=O + chlorine atom ([Cl]) | 3.275 |
| C-C | N[C]=O + [CH2]SCCl | 3.496 |
| C-H | NC(=O)[CH]SCCl + hydrogen atom ([H]) | 3.913 |
| C-H | NC(=O)CS[CH]Cl + hydrogen atom ([H]) | 4.025 |
| C-N | amino radical ([NH2]) + O=[C]CSCCl | 4.274 |
| N-H | [NH]C(=O)CSCCl + hydrogen atom ([H]) | 4.877 |

OC1CC1C=Cc1ccco1:

| bond | radicals formed | bond dissociation enthalpy (eV) |
| --- | --- | --- |
| C-H | OC1C[C]1C=Cc1ccco1 + hydrogen atom ([H]) | 3.908 |
| C-H | O[C]1CC1C=Cc1ccco1 + hydrogen atom ([H]) | 4.415 |
| C-O | hydroxyl radical ([OH]) + [CH]1CC1C=Cc1ccco1 | 4.442 |
| C-H | OC1CC1C=[C]c1ccco1 + hydrogen atom ([H]) | 4.533 |
| C-H | OC1CC1[C]=Cc1ccco1 + hydrogen atom ([H]) | 4.687 |
| C-H | OC1[CH]C1C=Cc1ccco1 + hydrogen atom ([H]) | 4.693 |
| C-C | OC1[CH]C1 + [CH]=Cc1ccco1 | 4.878 |
| C-H | OC1CC1C=Cc1cc[c]o1 + hydrogen atom ([H]) | 5.199 |
| C-H | OC1CC1C=Cc1c[c]co1 + hydrogen atom ([H]) | 5.202 |
| C-H | OC1CC1C=Cc1[c]cco1 + hydrogen atom ([H]) | 5.209 |
| C-C | [CH]=CC1CC1O + [c]1ccco1 | 5.503 |

CC(=O)c1ccc(Cl)nc1:

| bond | radicals formed | bond dissociation enthalpy (eV) |
| --- | --- | --- |
| C-C | methyl radical ([CH3]) + O=[C]c1ccc(Cl)nc1 | 3.731 |
| C-Cl | CC(=O)c1cc[c]nc1 + chlorine atom ([Cl]) | 4.033 |
| C-H | [CH2]C(=O)c1ccc(Cl)nc1 + hydrogen atom ([H]) | 4.192 |
| C-C | acetyl radical (C[C]=O) + Clc1cc[c]cn1 | 4.286 |
| C-H | CC(=O)c1[c]nc(Cl)cc1 + hydrogen atom ([H]) | 4.652 |
| C-H | CC(=O)c1[c]cc(Cl)nc1 + hydrogen atom ([H]) | 4.879 |
| C-H | CC(=O)c1c[c]c(Cl)nc1 + hydrogen atom ([H]) | 4.969 |

CSc1ccnc(C(=O)O)n1:

| bond | radicals formed | bond dissociation enthalpy (eV) |
| --- | --- | --- |
| C-S | methyl radical ([CH3]) + O=C(O)c1nccc([S])n1 | 3.462 |
| C-S | C[S] + O=C(O)c1n[c]ccn1 | 3.786 |
| C-H | [CH2]Sc1ccnc(C(=O)O)n1 + hydrogen atom ([H]) | 4.153 |
| C-C | CSc1ccn[c]n1 + O=[C]O | 4.323 |
| C-H | CSc1c[c]nc(C(=O)O)n1 + hydrogen atom ([H]) | 4.726 |
| C-O | CSc1ccnc([C]=O)n1 + hydroxyl radical ([OH]) | 4.800 |
| O-H | CSc1ccnc(C([O])=O)n1 + hydrogen atom ([H]) | 4.810 |
| C-H | CSc1[c]cnc(C(=O)O)n1 + hydrogen atom ([H]) | 5.004 |

CC(C)(C)COc1cccc(F)c1:

| bond | radicals formed | bond dissociation enthalpy (eV) |
| --- | --- | --- |
| C-O | [CH2]C(C)(C)C + [O]c1cccc(F)c1 | 3.021 |
| C-C | tert-butyl radical (C[C](C)C) + [CH2]Oc1cccc(F)c1 | 3.759 |
| C-C | methyl radical ([CH3]) + C[C](C)COc1cccc(F)c1 | 3.843 |
| C-H | CC(C)(C)[CH]Oc1cccc(F)c1 + hydrogen atom ([H]) | 4.220 |
| C-O | CC(C)(C)C[O] + Fc1c[c]ccc1 | 4.420 |
| C-H | [CH2]C(C)(C)COc1cccc(F)c1 + hydrogen atom ([H]) | 4.447 |
| C-H | CC(C)(C)COc1c[c]cc(F)c1 + hydrogen atom ([H]) | 4.894 |
| C-H | CC(C)(C)COc1[c]ccc(F)c1 + hydrogen atom ([H]) | 4.930 |
| C-H | CC(C)(C)COc1[c]c(F)ccc1 + hydrogen atom ([H]) | 5.006 |
| C-H | CC(C)(C)COc1cc[c]c(F)c1 + hydrogen atom ([H]) | 5.038 |
| C-F | CC(C)(C)COc1c[c]ccc1 + fluorine atom ([F]) | 5.484 |

N#Cc1ccc(C2C=CC3=CC=CC32)cc1:

| bond | radicals formed | bond dissociation enthalpy (eV) |
| --- | --- | --- |
| C-H | N#Cc1ccc(C2C=CC3=CC=C[C]32)cc1 + hydrogen atom ([H]) | 3.197 |
| C-H | N#Cc1ccc([C]2C=CC3=CC=CC23)cc1 + hydrogen atom ([H]) | 3.209 |
| C-C | N#Cc1cc[c]cc1 + [CH]1C=CC2=CC=CC12 | 3.675 |
| C-H | N#Cc1c[c]c(C2C=CC3=CC=CC32)cc1 + hydrogen atom ([H]) | 4.919 |
| C-H | N#Cc1[c]cc(C2C=CC3=CC=CC32)cc1 + hydrogen atom ([H]) | 4.956 |
| C-H | N#Cc1ccc(C2[C]=CC3=CC=CC32)cc1 + hydrogen atom ([H]) | 4.961 |
| C-H | N#Cc1ccc(C2C=[C]C3=CC=CC32)cc1 + hydrogen atom ([H]) | 4.975 |
| C-H | N#Cc1ccc(C2C=CC3=C[C]=CC32)cc1 + hydrogen atom ([H]) | 4.977 |
| C-H | N#Cc1ccc(C2C=CC3=[C]C=CC32)cc1 + hydrogen atom ([H]) | 5.010 |
| C-H | N#Cc1ccc(C2C=CC3=CC=[C]C32)cc1 + hydrogen atom ([H]) | 5.019 |
| C-C | [C]#N + [c]1ccc(C2C=CC3=CC=CC32)cc1 | 5.819 |